## Conformers (computed, isolated molecules, atoms numbered as in the SMILES, hydrogens last, ±0.4 kJ/mol)

### N#C[C@](O)(CCO)C(=O)O

{"conformer": "1", "shape": "C2-C3-O4-H11 104°; C2-C3-C5-C6 -29°; C3-C5-C6-O7 -63°; C5-C6-O7-H16 157°; C2-C3-C8-O9 -110°; hydrogen bond O4-H···O9 1.94 Å; hydrogen bond O10-H···O7 1.67 Å", "relative_energy_kj_per_mol": 0.00}
{"conformer": "2", "shape": "C2-C3-O4-H11 105°; C2-C3-C5-C6 176°; C3-C5-C6-O7 63°; C5-C6-O7-H16 -164°; C2-C3-C8-O9 -113°; hydrogen bond O4-H···O9 2.02 Å", "relative_energy_kj_per_mol": 4.65}
{"conformer": "3", "shape": "C2-C3-O4-H11 108°; C2-C3-C5-C6 68°; C3-C5-C6-O7 76°; C5-C6-O7-H16 -55°; C2-C3-C8-O9 -116°; hydrogen bond O4-H···O9 2.02 Å; hydrogen bond O7-H···O4 2.08 Å", "relative_energy_kj_per_mol": 6.98}
{"conformer": "4", "shape": "C2-C3-O4-H11 96°; C2-C3-C5-C6 178°; C3-C5-C6-O7 -78°; C5-C6-O7-H16 51°; C2-C3-C8-O9 -110°; hydrogen bond O4-H···O9 2.07 Å; hydrogen bond O7-H···O4 2.09 Å", "relative_energy_kj_per_mol": 8.02}
{"conformer": "5", "shape": "C2-C3-O4-H11 -80°; C2-C3-C5-C6 54°; C3-C5-C6-O7 58°; C5-C6-O7-H16 -167°; C2-C3-C8-O9 -135°; hydrogen bond O4-H···O7 1.90 Å", "relative_energy_kj_per_mol": 13.38}

### N#C[C@](O)(CCO)CCCO

{"conformer": "1", "shape": "C2-C3-O4-H12 -73°; C2-C3-C5-C6 49°; C3-C5-C6-O7 57°; C5-C6-O7-H17 -168°; C2-C3-C8-C9 168°; hydrogen bond O4-H···O7 1.87 Å; hydrogen bond O11-H···O4 1.89 Å", "relative_energy_kj_per_mol": 0.00}
{"conformer": "2", "shape": "C2-C3-O4-H12 55°; C2-C3-C5-C6 -75°; C3-C5-C6-O7 50°; C5-C6-O7-H17 56°; C2-C3-C8-C9 -78°; hydrogen bond O4-H···O11 1.90 Å", "relative_energy_kj_per_mol": 7.60}
{"conformer": "3", "shape": "C2-C3-O4-H12 65°; C2-C3-C5-C6 -55°; C3-C5-C6-O7 177°; C5-C6-O7-H17 -66°; C2-C3-C8-C9 -53°; hydrogen bond O4-H···O11 1.76 Å", "relative_energy_kj_per_mol": 13.23}
{"conformer": "4", "shape": "C2-C3-O4-H12 -91°; C2-C3-C5-C6 146°; C3-C5-C6-O7 -72°; C5-C6-O7-H17 170°; C2-C3-C8-C9 172°; hydrogen bond O4-H···O7 1.89 Å; hydrogen bond O11-H···O4 1.87 Å", "relative_energy_kj_per_mol": 16.31}
{"conformer": "5", "shape": "C2-C3-O4-H12 100°; C2-C3-C5-C6 -178°; C3-C5-C6-O7 -172°; C5-C6-O7-H17 -64°; C2-C3-C8-C9 -42°; hydrogen bond O4-H···O11 1.86 Å", "relative_energy_kj_per_mol": 17.52}

### N#C[C@](O)(CCO)c1ccc(Cl)cc1

{"conformer": "1", "shape": "C2-C3-O4-H15 -80°; C2-C3-C5-C6 53°; C3-C5-C6-O7 60°; C5-C6-O7-H20 -169°; C2-C3-C8-C9 -139°; hydrogen bond O4-H···O7 1.88 Å", "relative_energy_kj_per_mol": 0.00}
{"conformer": "2", "shape": "C2-C3-O4-H15 -152°; C2-C3-C5-C6 -175°; C3-C5-C6-O7 -62°; C5-C6-O7-H20 173°; C2-C3-C8-C9 -131°; hydrogen bond O4-H···O7 1.88 Å", "relative_energy_kj_per_mol": 8.04}
{"conformer": "3", "shape": "C2-C3-O4-H15 63°; C2-C3-C5-C6 54°; C3-C5-C6-O7 -84°; C5-C6-O7-H20 74°; C2-C3-C8-C9 -155°", "relative_energy_kj_per_mol": 13.49}
{"conformer": "4", "shape": "C2-C3-O4-H15 -61°; C2-C3-C5-C6 -179°; C3-C5-C6-O7 -69°; C5-C6-O7-H20 59°; C2-C3-C8-C9 50°; hydrogen bond O7-H···O4 2.15 Å", "relative_energy_kj_per_mol": 15.51}
{"conformer": "5", "shape": "C2-C3-O4-H15 56°; C2-C3-C5-C6 -76°; C3-C5-C6-O7 61°; C5-C6-O7-H20 180°; C2-C3-C8-C9 24°", "relative_energy_kj_per_mol": 17.24}

### N#C[C@](O)(CCl)C(N)=O

{"conformer": "1", "shape": "C2-C3-O4-H10 127°; C2-C3-C5-Cl6 -53°; C2-C3-C7-N8 47°; C3-C7-N8-H13 3°; hydrogen bond O4-H···O9 1.90 Å", "relative_energy_kj_per_mol": 0.00}
{"conformer": "2", "shape": "C2-C3-O4-H10 -69°; C2-C3-C5-Cl6 66°; C2-C3-C7-N8 -109°; C3-C7-N8-H13 -180°", "relative_energy_kj_per_mol": 3.29}
{"conformer": "3", "shape": "C2-C3-O4-H10 -157°; C2-C3-C5-Cl6 173°; C2-C3-C7-N8 -104°; C3-C7-N8-H13 1°", "relative_energy_kj_per_mol": 5.84}
{"conformer": "4", "shape": "C2-C3-O4-H10 137°; C2-C3-C5-Cl6 62°; C2-C3-C7-N8 39°; C3-C7-N8-H13 -19°; hydrogen bond O4-H···O9 1.99 Å", "relative_energy_kj_per_mol": 8.30}
{"conformer": "5", "shape": "C2-C3-O4-H10 38°; C2-C3-C5-Cl6 -179°; C2-C3-C7-N8 -128°; C3-C7-N8-H13 -15°", "relative_energy_kj_per_mol": 14.24}